Reaction enthalpies from bond strengths, calculated (isolated molecules, 298.15 K, bond dissociation enthalpies in kJ/mol, from a machine-learned potential, ±2 kJ/mol):

C=C(C)C(O)C(=O)CO + F -> O=C(F)CO + C=C(C)CO: ΔH 14.4 kJ/mol
  broken: C-C in C=C(C)C(O)C(=O)CO 293.8, F-H in F 570.3
  formed: C-F in O=C(F)CO 508.4, C-H in C=C(C)CO 341.3